## Computed geometry and vibrations of C=C(/C=C/C(C)C)P(C)C, C9H17P (isolated molecules, Å, at the energy minimum)

Frequencies (harmonic, cm-1): 38, 56, 85, 101, 161, 184, 196, 230, 232, 242, 261, 271, 282, 333, 383, 389, 469, 528, 564, 635, 694, 705, 731, 831, 865, 870, 888, 912, 924, 932, 960, 968, 974, 993, 1000, 1134, 1160, 1206, 1265, 1282, 1313, 1327, 1330, 1346, 1368, 1400, 1418, 1441, 1466, 1472, 1478, 1485, 1494, 1496, 1508, 1516, 1624, 1694, 3027, 3028, 3029, 3030, 3033, 3100, 3105, 3115, 3116, 3116, 3117, 3119, 3123, 3128, 3135, 3136, 3237
Zero-point energy: 6.435 eV
Entropy at 298.15 K (vibrations below 60 cm^-1 counted as 60): 475.8 J/(mol K)
Rotational constants (GHz): 2.035, 0.534, 0.485

27
C=C(/C=C/C(C)C)P(C)C
H 0.626 2.593 3.413
H 2.506 2.345 -0.154
C 1.731 2.287 0.601
C 0.936 -3.239 -1.004
H 1.041 -3.993 -1.784
H 1.720 3.064 1.351
C -1.926 1.494 0.859
C 0.847 1.275 0.587
C 0.410 -1.928 -1.585
P -0.446 1.051 1.862
H -1.801 2.461 0.372
H 1.130 -1.554 -2.317
C 0.949 0.253 -0.461
C 0.269 -0.899 -0.505
H -0.833 -2.909 -3.066
H 1.656 0.470 -1.258
C -0.929 -2.154 -2.285
H -1.299 -1.235 -2.736
H -2.100 0.734 0.099
H -1.131 2.637 3.524
C -0.293 2.600 2.828
H -1.676 -2.506 -1.570
H 0.245 -3.626 -0.253
H -2.797 1.529 1.513
H 1.905 -3.097 -0.528
H -0.425 -1.144 0.297
H -0.317 3.491 2.200